Enthalpies of homolysis (calculated, gas phase, 298.15 K, ±2 kJ/mol):

COC(=O)CC=CCS(C)(=O)=O

bond  radicals formed                                   enthalpy of homolysis (kJ/mol)
C-S   [CH2]C=CCC(=O)OC + C[S](=O)=O                     249.6
C-S   COC(=O)CC=CC[S](=O)=O + methyl radical ([CH3])    307.0
C-C   CO[C]=O + [CH2]C=CCS(C)(=O)=O                     332.4
C-H   COC(=O)[CH]C=CCS(C)(=O)=O + hydrogen atom ([H])   345.3
C-O   methyl radical ([CH3]) + CS(=O)(=O)CC=CCC([O])=O  371.3
C-H   COC(=O)CC=C[CH]S(C)(=O)=O + hydrogen atom ([H])   372.4
C-C   [CH2]C(=O)OC + [CH]=CCS(C)(=O)=O                  413.1
C-H   [CH2]OC(=O)CC=CCS(C)(=O)=O + hydrogen atom ([H])  417.8
C-O   methoxy radical (C[O]) + CS(=O)(=O)CC=CC[C]=O     422.9
C-H   [CH2]S(=O)(=O)CC=CCC(=O)OC + hydrogen atom ([H])  436.1
C-C   [CH]=CCC(=O)OC + [CH2]S(C)(=O)=O                  445.0
C-H   COC(=O)CC=[C]CS(C)(=O)=O + hydrogen atom ([H])    458.3
C-H   COC(=O)C[C]=CCS(C)(=O)=O + hydrogen atom ([H])    459.4

CS(=O)(=O)C(Cc1ccc(C#N)cc1)=NO

bond  radicals formed                                            enthalpy of homolysis (kJ/mol)
N-O   CS(=O)(=O)C(=[N])Cc1ccc(C#N)cc1 + hydroxyl radical ([OH])  257.6
C-S   C[S](=O)=O + N#Cc1ccc(C[C]=NO)cc1                          307.5
C-S   methyl radical ([CH3]) + N#Cc1ccc(CC(=NO)[S](=O)=O)cc1     309.6
C-H   CS(=O)(=O)C([CH]c1ccc(C#N)cc1)=NO + hydrogen atom ([H])    354.1
O-H   CS(=O)(=O)C(Cc1ccc(C#N)cc1)=N[O] + hydrogen atom ([H])     358.5
C-C   CS(=O)(=O)[C]=NO + [CH2]c1ccc(C#N)cc1                      366.4
C-C   [CH2]C(=NO)S(C)(=O)=O + N#Cc1cc[c]cc1                      390.0
C-H   [CH2]S(=O)(=O)C(Cc1ccc(C#N)cc1)=NO + hydrogen atom ([H])   440.8
C-H   CS(=O)(=O)C(Cc1[c]cc(C#N)cc1)=NO + hydrogen atom ([H])     475.8
C-H   CS(=O)(=O)C(Cc1c[c]c(C#N)cc1)=NO + hydrogen atom ([H])     479.0
C-C   CS(=O)(=O)C(Cc1cc[c]cc1)=NO + [C]#N                        561.4

Oc1coc(Br)n1

bond  radicals formed                        enthalpy of homolysis (kJ/mol)
O-H   [O]c1coc(Br)n1 + hydrogen atom ([H])   347.5
C-Br  Oc1co[c]n1 + bromine atom ([Br])       352.3
C-O   hydroxyl radical ([OH]) + Brc1n[c]co1  494.2
C-H   Oc1[c]oc(Br)n1 + hydrogen atom ([H])   517.7

C(=CCC1CC1)Cc1ccccc1

bond  radicals formed                                enthalpy of homolysis (kJ/mol)
C-H   [CH](C=CCC1CC1)c1ccccc1 + hydrogen atom ([H])  340.5
C-H   [CH](C=CCc1ccccc1)C1CC1 + hydrogen atom ([H])  350.3
C-C   [CH2]C=CCc1ccccc1 + [CH]1CC1                   351.8
C-C   [CH2]C=CCC1CC1 + phenyl radical ([c]1ccccc1)   368.9
C-C   [CH]=CCC1CC1 + benzyl radical ([CH2]c1ccccc1)  372.3
C-C   [CH]=CCc1ccccc1 + [CH2]C1CC1                   412.2
C-H   C(=CCc1ccccc1)C[C]1CC1 + hydrogen atom ([H])   444.3
C-H   [C](=CCC1CC1)Cc1ccccc1 + hydrogen atom ([H])   453.3
C-H   [CH]1CC1CC=CCc1ccccc1 + hydrogen atom ([H])    455.2
C-H   [C](=CCc1ccccc1)CC1CC1 + hydrogen atom ([H])   455.9
C-H   [c]1cccc(CC=CCC2CC2)c1 + hydrogen atom ([H])   470.2
C-H   [c]1ccccc1CC=CCC1CC1 + hydrogen atom ([H])     471.5
C-H   [c]1ccc(CC=CCC2CC2)cc1 + hydrogen atom ([H])   472.1

O=CC1CC(CO)OC1=O

bond  radicals formed                                  enthalpy of homolysis (kJ/mol)
C-C   formyl radical ([CH]=O) + O=C1[CH]CC(CO)O1       321.8
C-C   O=CC1C[CH]OC1=O + [CH2]O                         368.2
C-H   O=C[C]1CC(CO)OC1=O + hydrogen atom ([H])         368.5
C-H   O=[C]C1CC(CO)OC1=O + hydrogen atom ([H])         383.9
C-O   [CH2]C1CC(C=O)C(=O)O1 + hydroxyl radical ([OH])  403.0
C-H   O=CC1CC([CH]O)OC1=O + hydrogen atom ([H])        403.1
C-H   O=CC1C[C](CO)OC1=O + hydrogen atom ([H])         409.0
C-H   O=CC1[CH]C(CO)OC1=O + hydrogen atom ([H])        420.6
O-H   [O]CC1CC(C=O)C(=O)O1 + hydrogen atom ([H])       447.5

FC(F)C=CCl

bond  radicals formed                     enthalpy of homolysis (kJ/mol)
C-H   F[C](F)C=CCl + hydrogen atom ([H])  376.4
C-Cl  [CH]=CC(F)F + chlorine atom ([Cl])  395.1
C-F   fluorine atom ([F]) + F[CH]C=CCl    434.1
C-C   F[CH]F + [CH]=CCl                   437.7
C-H   FC(F)C=[C]Cl + hydrogen atom ([H])  455.8
C-H   FC(F)[C]=CCl + hydrogen atom ([H])  474.4

C=CC1CCC(CN)CC1

bond  radicals formed                             enthalpy of homolysis (kJ/mol)
C-C   C=CC1CC[CH]CC1 + [CH2]N                     340.9
C-H   C=C[C]1CCC(CN)CC1 + hydrogen atom ([H])     350.2
C-N   [CH2]C1CCC(C=C)CC1 + amino radical ([NH2])  357.3
C-H   C=CC1CCC([CH]N)CC1 + hydrogen atom ([H])    387.0
C-H   C=CC1CC[C](CN)CC1 + hydrogen atom ([H])     408.0
N-H   C=CC1CCC(C[NH])CC1 + hydrogen atom ([H])    414.2
C-H   C=CC1C[CH]C(CN)CC1 + hydrogen atom ([H])    414.3
C-H   C=CC1[CH]CC(CN)CC1 + hydrogen atom ([H])    415.5
C-C   vinyl radical ([CH]=C) + NCC1CC[CH]CC1      418.1
C-H   C=[C]C1CCC(CN)CC1 + hydrogen atom ([H])     451.3
C-H   [CH]=CC1CCC(CN)CC1 + hydrogen atom ([H])    464.4

CSc1ccc(-c2ccccc2)cn1

bond  radicals formed                                  enthalpy of homolysis (kJ/mol)
C-S   methyl radical ([CH3]) + [S]c1ccc(-c2ccccc2)cn1  305.6
C-S   C[S] + [c]1ccc(-c2ccccc2)cn1                     355.1
C-H   [CH2]Sc1ccc(-c2ccccc2)cn1 + hydrogen atom ([H])  395.6
C-H   CSc1ccc(-c2ccccc2)[c]n1 + hydrogen atom ([H])    448.1
C-H   CSc1c[c]c(-c2ccccc2)cn1 + hydrogen atom ([H])    469.1
C-H   CSc1ccc(-c2[c]cccc2)cn1 + hydrogen atom ([H])    470.7
C-H   CSc1ccc(-c2c[c]ccc2)cn1 + hydrogen atom ([H])    471.4
C-H   CSc1ccc(-c2cc[c]cc2)cn1 + hydrogen atom ([H])    473.0
C-H   CSc1[c]cc(-c2ccccc2)cn1 + hydrogen atom ([H])    474.4
C-C   CSc1cc[c]cn1 + phenyl radical ([c]1ccccc1)       499.3